Enthalpies of isomers, computed (gas phase, 298.15 K):

C5H6ClNO3 (±0.2 kcal/mol)

isomer	enthalpy above the lowest of these (kcal/mol)
O=C(O)C/C=N/C(=O)CCl	0.0
O=C(O)C/C=N\C(=O)CCl	0.6

C14H18O2 (±0.3 kcal/mol)

isomer	enthalpy above the lowest of these (kcal/mol)
CC(C)(C)[C@H]1COC(=O)[C@@H]1c1ccccc1	0.0
CC(C)(C)[C@H]1COC(=O)[C@H]1c1ccccc1	3.0

C10H9FOS (±0.6 kcal/mol)

isomer	enthalpy above the lowest of these (kcal/mol)
F[C@H](Cc1ccco1)c1cccs1	0.0
C=C/C=C(/C(=O)CF)c1cccs1	14.9

C15H17F3O2S (±0.3 kcal/mol)

isomer	enthalpy above the lowest of these (kcal/mol)
C=Cc1cccc2c1C[C@H](CCO)S[C@@]2(C)OC(F)(F)F	0.0
C=Cc1cccc2c1C[C@H](CCO)S[C@]2(C)OC(F)(F)F	0.1

C11H18BN3O4S2 (±0.3 kcal/mol)

isomer	enthalpy above the lowest of these (kcal/mol)
C[C@]1(COc2ncns2)N[C@H](OB(O)O)[C@H]2CCC[C@H]2S1	0.0
C[C@]1(COc2ncns2)N[C@H](OB(O)O)[C@H]2CCC[C@@H]2S1	1.9
C[C@]1(COc2ncns2)N[C@H](OB(O)O)[C@@H]2CCC[C@@H]2S1	3.0
C[C@]1(COc2ncns2)N[C@H](OB(O)O)[C@@H]2CCC[C@H]2S1	4.9

C14H16O2 (±0.3 kcal/mol)

isomer	enthalpy above the lowest of these (kcal/mol)
COc1ccc(/C=C/C=C/C=C/CO)cc1	0.0
COc1ccc(/C=C/C=C\C=C\CO)cc1	1.5
COc1ccc(/C=C/C=C/C=C\CO)cc1	1.6
COc1ccc(/C=C/C=C\C=C/CO)cc1	3.2

C6H11NO4S (±0.2 kcal/mol)

isomer	enthalpy above the lowest of these (kcal/mol)
CS(=O)(=O)[C@]12OCC[C@H]1CNO2	0.0
CS(=O)(=O)[C@]12OCC[C@@H]1CNO2	20.9

C4H9NOS (±0.17 kcal/mol)

isomer	enthalpy above the lowest of these (kcal/mol)
C/N=C/C[S@](C)=O	0.0
C/N=C\C[S@](C)=O	4.5